**Calculated electron affinities of radicals (isolated molecules, 298.15 K, ±0.5 kcal/mol)**

radical              anion                 electron affinity (kcal/mol)
O=C1[CH]C(F)C(=O)O1  O=C1[CH-]C(F)C(=O)O1  74.7
O=C1C[C](F)C(=O)O1   O=C1C[C-](F)C(=O)O1   57.5
O=C1[CH]C(O)C(=O)O1  O=C1[CH-]C(O)C(=O)O1  67.1
O=C1C[C](O)C(=O)O1   O=C1C[C-](O)C(=O)O1   46.3
[O]C1CC(=O)OC1=O     O=C1CC([O-])C(=O)O1   73.3
O=C1[CH]C(S)C(=O)O1  O=C1[CH-]C(S)C(=O)O1  68.0
O=C1C[C](S)C(=O)O1   O=C1C[C-](S)C(=O)O1   57.4
O=C1CC([S])C(=O)O1   O=C1CC([S-])C(=O)O1   72.7
[O]C1=CC2C=CCC1C2    [O-]C1=CC2C=CCC1C2    38.1